Deprotonation enthalpies (calculated, gas phase, 298.15 K, ±0.4 kcal/mol)

**NCCC(F)(F)F**

ion formed: atom, deprotonation enthalpy (kcal/mol)
- [NH-]CCC(F)(F)F: N, 388.2

**NCCC(N)CF**

- [NH-]C(CF)CCN: N, 383.0
- [NH-]CCC(N)CF: N, 385.6

**NCCc1cccs1**

- [NH-]CCc1cccs1: N, 391.6

**C#CC(O)CC=O**

- C#CC(O)[CH-]C=O: C, 350.4
- C#CC([O-])CC=O: O, 359.7
- [C-]#CC(O)CC=O: C, 365.5

**C#CC(O)CCC#N**

- C#CC([O-])CCC#N: O, 355.8
- C#CC(O)C[CH-]C#N: C, 361.0
- [C-]#CC(O)CCC#N: C, 361.5

**C#CCC(O)CC#C**

- C#CCC([O-])CC#C: O, 365.9
- [C-]#CCC(O)CC#C: C, 370.3